Conformers, calculated (gas phase, atoms numbered as in the SMILES, hydrogens last, from a machine-learned potential, ±0.4 kJ/mol)

COc1noc(N)c1OCO:

| conformer | shape | relative energy (kJ/mol) |
| --- | --- | --- |
| 1 | C1-O2-C3-N4 -1°; O5-C6-N7-H15 -150°; C6-C8-O9-C10 -68°; C8-O9-C10-O11 79°; O9-C10-O11-H19 70°; hydrogen bond N7-H···O11 2.14 Å | 0.0 |
| 2 | C1-O2-C3-N4 1°; O5-C6-N7-H15 -32°; C6-C8-O9-C10 135°; C8-O9-C10-O11 90°; O9-C10-O11-H19 -68° | 0.8 |
| 3 | C1-O2-C3-N4 1°; O5-C6-N7-H15 -38°; C6-C8-O9-C10 88°; C8-O9-C10-O11 -70°; O9-C10-O11-H19 80° | 1.0 |
| 4 | C1-O2-C3-N4 1°; O5-C6-N7-H15 35°; C6-C8-O9-C10 138°; C8-O9-C10-O11 89°; O9-C10-O11-H19 -70° | 1.9 |
| 5 | C1-O2-C3-N4 -1°; O5-C6-N7-H15 161°; C6-C8-O9-C10 -111°; C8-O9-C10-O11 -178°; O9-C10-O11-H19 67° | 11.3 |

O/N=C\[C@@H]1C[C@H](Br)[C@@](Br)(/C=N/O)[C@@H]1C(F)(F)CCc1nccnn1:

| conformer | shape | relative energy (kJ/mol) |
| --- | --- | --- |
| 1 | H25-O1-N2-C3 178°; N2-C3-C4-C5 -128°; C6-C8-C10-N11 83°; C10-N11-O12-H32 -171°; C8-C13-C14-F15 -77°; hydrogen bond O12-H···N23 2.13 Å | 0.0 |
| 2 | H25-O1-N2-C3 177°; N2-C3-C4-C5 -125°; C6-C8-C10-N11 13°; C10-N11-O12-H32 171°; C8-C13-C14-F15 47° | 0.9 |
| 3 | H25-O1-N2-C3 -173°; N2-C3-C4-C5 -127°; C6-C8-C10-N11 17°; C10-N11-O12-H32 177°; C8-C13-C14-F15 -70° | 7.1 |
| 4 | H25-O1-N2-C3 -179°; N2-C3-C4-C5 -127°; C6-C8-C10-N11 99°; C10-N11-O12-H32 -180°; C8-C13-C14-F15 171° | 13.7 |
| 5 | H25-O1-N2-C3 178°; N2-C3-C4-C5 -123°; C6-C8-C10-N11 11°; C10-N11-O12-H32 178°; C8-C13-C14-F15 179° | 16.7 |